Calculated forces (hartree/bohr, ±0.00018) and positions (bohr), a distorted molecule. Atoms in the order of the SMILES, hydrogens last

**C=NC(=O)CC(F)F**

Energy above the relaxed shape: 0.0168 hartree

atom  Fx (hartree/bohr)  Fy (hartree/bohr)  Fz (hartree/bohr)  x (bohr)  y (bohr)  z (bohr)
C1    0.0014             0.0007             0.0020             -1.023    -0.323    -4.842
N2    0.0093             -0.0033            -0.0134            0.386     0.821     -3.271
C3    0.1670             -0.0685            -0.0387            -0.509    0.980     -0.761
O4    -0.1862            0.0752             0.0491             -2.401    1.745     -0.268
C5    0.0075             -0.0038            0.0008             1.436     0.211     1.173
C6    0.0021             -0.0001            -0.0013            0.254     -0.281    3.710
F7    -0.0006            0.0003             0.0002             2.105     -0.648    5.454
F8    -0.0006            -0.0003            0.0000             -1.124    -2.445    3.609
H9    -0.0004            0.0000             -0.0004            -0.445    -0.422    -6.803
H10   0.0000             -0.0002            -0.0001            -2.801    -1.208    -4.293
H11   0.0006             0.0000             0.0009             2.455     -1.465    0.549
H12   0.0004             0.0000             0.0003             2.807     1.739     1.335
H13   -0.0003            0.0002             0.0006             -0.976    1.228     4.361